**Geometry (calculated, isolated molecules, Å, at the energy minimum)**

44
C16H24N2O2
H -2.090 -2.712 -1.687
C 0.472 -1.105 1.801
O 1.917 -4.093 -1.172
N 0.503 -0.060 0.801
C -0.082 -0.342 -0.505
C -2.364 1.233 1.245
H 0.261 0.441 -1.184
H -1.524 0.977 1.896
H -3.056 2.846 2.475
C -1.741 -1.917 -2.352
H 0.124 -1.200 -3.143
C -2.763 2.674 1.440
H 3.523 2.392 3.166
C -1.609 -0.251 -0.473
H 0.366 2.306 -0.530
H -3.601 2.929 0.793
H -0.377 -1.757 1.614
H 2.396 -1.227 -0.284
H -2.176 -2.113 -3.332
H -1.999 -0.965 0.266
H -1.928 3.330 1.203
H 0.344 -0.668 2.790
H 2.278 -1.092 -2.014
H 2.304 0.320 2.772
C 2.823 2.341 2.341
C 1.934 -1.690 -1.163
C -2.210 -0.565 -1.832
C 1.841 3.364 0.586
H 3.623 -3.085 -1.476
H -3.296 -0.521 -1.752
O -2.002 1.063 -0.117
H 0.112 -2.491 -0.398
H 1.727 4.261 -0.011
N 2.712 3.445 1.599
H 0.121 -2.927 -2.793
C 1.222 1.083 1.048
H -3.196 0.561 1.485
C 2.535 -3.062 -1.286
H -1.907 0.226 -2.523
C 1.087 2.248 0.271
C 0.415 -1.682 -1.068
H 1.378 -1.722 1.812
C -0.221 -1.958 -2.430
C 2.125 1.163 2.122

Structure: CCO[C@H]1CCC[C@@H](CC=O)[C@@H]1N(C)c1ccncc1

41
C12H22N2O5
O 1.485 -0.235 -0.226
H 2.002 2.506 -1.921
H 2.652 1.908 1.003
N -2.541 -0.661 -0.471
H -0.177 -0.580 -3.647
C 3.280 0.844 -1.462
H 1.448 3.063 0.430
H 3.475 2.959 -1.073
C -1.914 -1.690 0.149
C -3.922 0.139 3.511
H 0.147 1.788 2.007
H 0.102 1.272 -0.533
C 0.706 -2.345 -2.795
H -3.259 -0.886 -1.135
O -1.862 1.672 2.999
H -3.546 0.377 4.502
H 1.479 -2.489 -3.548
H -4.385 1.023 3.084
H 1.104 0.311 2.162
H -0.432 -0.749 -1.913
C 2.689 2.206 -1.129
H -2.495 0.263 -0.086
H 1.064 -2.722 -1.838
N -0.917 0.077 1.644
H 0.050 -1.584 0.894
O -2.059 -2.852 -0.177
C 0.291 -0.890 -2.715
O -2.860 -0.325 2.673
H 2.631 -1.219 -1.505
C -0.940 -1.326 1.259
C 0.902 1.011 0.168
C 1.944 2.120 0.195
O 1.374 0.027 -2.549
H 4.030 0.570 -0.717
H -1.179 -1.971 2.103
H -4.629 -0.681 3.556
H 3.757 0.842 -2.441
C -1.870 0.571 2.494
C 0.338 0.815 1.564
H -0.164 -2.941 -3.068
C 2.200 -0.218 -1.450

Structure: CCO[C@H]1CCC[C@H](CN(CC(N)=O)C(=O)OC)O1

41
C12H22N2O5
H -0.562 3.474 2.278
C 2.770 -2.065 -2.109
C -0.703 -1.681 1.101
O -2.571 -2.136 -3.023
H 0.985 1.873 1.183
O 1.937 -1.550 0.318
O 1.383 -2.176 -1.780
H -1.940 2.560 1.659
C -1.898 -1.656 -2.128
H 2.839 -2.349 -3.153
C -1.174 0.107 2.804
O -0.509 0.623 0.546
H 0.181 1.556 3.629
H -1.500 1.873 4.013
H 2.270 1.744 -2.316
H -1.791 -1.745 1.062
H -1.897 -3.160 -0.644
N -0.228 -1.993 -0.238
H 3.112 -1.043 -1.967
H -0.344 -2.419 1.824
C -0.321 -0.299 1.614
C 1.414 1.544 -1.671
H 1.759 3.272 -0.431
C 1.099 -1.883 -0.496
C -0.914 2.475 2.021
H 0.623 1.100 -2.272
C -0.833 1.535 3.221
N -1.782 -0.337 -1.890
H -2.323 0.282 -2.466
C -0.074 1.936 0.884
C -1.143 -2.595 -1.192
H -0.611 -3.297 -1.826
H 0.737 -0.295 1.890
O -0.218 2.729 -0.239
H -2.227 0.046 2.516
H 1.719 0.822 -0.914
H 3.364 -2.731 -1.489
C 0.957 2.844 -1.042
H -1.011 -0.587 3.631
H 0.696 3.571 -1.807
H -1.272 0.033 -1.099

Structure: CCO[C@H]1CCC[C@@H](CN(CC(N)=O)C(=O)OC)O1

45
C17H24ClNO2
C 1.576 -2.013 3.752
O -1.860 0.921 -4.154
H 0.408 -0.445 -3.180
C 2.776 -0.862 5.453
C 2.696 0.322 4.733
C -0.543 0.314 0.010
H 2.005 1.254 2.942
C 0.416 0.346 -1.182
C 2.035 0.336 3.512
N 0.208 0.256 1.257
H -1.111 -0.634 -2.338
H 1.144 -2.914 3.337
H -0.695 2.967 -1.893
H -2.186 1.297 0.938
H 0.182 1.048 1.873
C 0.743 -0.906 1.708
C 2.225 -2.056 4.982
H -0.501 0.592 -5.665
C -2.497 0.008 -6.242
H -1.097 -0.869 -4.867
H 1.161 -0.427 -1.001
H -3.091 2.496 -0.901
Cl 3.594 -0.844 6.980
H 1.838 -3.236 6.731
O 0.646 -1.955 1.088
H -1.111 -0.617 -0.060
H -2.093 2.965 -2.947
C -1.480 2.330 -2.307
C -0.849 1.292 -3.225
H 0.945 1.303 -1.208
C -0.286 0.063 -2.510
H 1.862 -4.147 5.214
C -2.321 1.768 -1.161
C 1.462 -0.834 3.019
C -1.390 0.123 -5.223
H -2.176 -0.607 -7.082
H 3.369 -3.587 5.954
H -3.375 -0.452 -5.793
H -0.941 2.391 0.350
H -0.037 1.780 -3.782
H -2.849 0.870 -1.487
H -2.776 0.991 -6.614
H 3.155 1.217 5.127
C 2.328 -3.332 5.762
C -1.509 1.487 0.101

Structure: CCO[C@H]1CCC[C@H](NC(=O)c2ccc(Cl)c(C)c2)CC1

29
C8H18N2O
H 3.317 0.921 3.012
C 0.312 -0.414 0.835
H -0.485 -1.183 -1.559
C -1.047 -0.321 -1.162
H 2.932 -0.316 0.868
N -1.461 0.583 -2.213
H -2.272 0.196 -2.676
H 0.417 1.345 -2.689
C -1.827 -1.689 0.787
H -0.469 -1.555 2.477
H -0.797 1.513 -3.961
C -0.847 -0.924 1.672
H 0.863 -1.269 0.416
N -0.123 0.398 -0.292
H -2.695 -2.003 1.366
H -2.897 -1.431 -1.077
H -2.845 0.017 -0.069
H -0.610 1.214 0.069
H -1.336 -0.060 2.127
H -0.027 -0.060 -3.666
C 3.201 1.454 2.070
C -0.412 0.850 -3.189
O 1.152 0.335 1.670
H 4.190 1.673 1.670
C -2.263 -0.845 -0.407
H 2.272 1.156 0.143
H -1.346 -2.602 0.424
C 2.414 0.625 1.086
H 2.690 2.394 2.267

Structure: CCO[C@H]1CCC[C@@H](NC)N1